Bonds broken and formed (computed, gas phase, 298.15 K, bond dissociation enthalpies in kJ/mol, machine-learned potential, ±2 kJ/mol):

CCC(=O)COS(C)(=O)=O + Cl (hydrogen chloride) → CCl (chloromethane) + CC(=O)COS(C)(=O)=O
Broken: C-C in CCC(=O)COS(C)(=O)=O 356.1, Cl-H in Cl (hydrogen chloride) 431.1
Formed: C-Cl in CCl (chloromethane) 349.7, C-H in CC(=O)COS(C)(=O)=O 405.3
ΔH = 787.2 - 755.0 = 32.2 kJ/mol

CCC(=O)CS + BrBr (bromine) → CC(Br)C(=O)CS + Br (hydrogen bromide)
Broken: C-H in CCC(=O)CS 381.3, Br-Br in BrBr (bromine) 192.5
Formed: C-Br in CC(Br)C(=O)CS 255.2, H-Br in Br (hydrogen bromide) 364.7
ΔH = 573.8 - 619.9 = -46.1 kJ/mol